Geometry and vibrations (calculated, gas phase, Å, at the energy minimum)

CC(=O)N[C@@]12OCCC[C@@H]1[C@@H](C(C)C)S[C@H](N)C[C@@H]2N, C14H27N3O2S

47
C14H27N3O2S
H -3.083 1.084 -3.981
H 2.947 -0.520 -0.595
H -3.732 0.231 0.394
H 1.513 -2.326 -0.504
H 1.220 -0.550 1.164
C 3.053 1.601 -0.833
C -2.420 0.936 -1.971
O -1.922 2.018 -1.712
H 1.450 1.124 4.172
H 0.069 -0.692 -2.646
C -0.054 1.048 2.792
H -0.520 -0.956 2.226
C 0.272 0.155 -0.679
C 3.719 0.289 1.200
H -1.799 -0.128 3.089
C 0.761 -0.768 -1.805
H 1.139 -2.880 -2.134
H 0.281 0.037 4.531
H -1.755 1.400 0.827
C -1.124 -0.355 -0.231
H -2.643 -1.023 -1.516
S 0.910 1.783 1.456
H 2.391 1.677 -1.695
H -0.608 1.908 3.185
H -1.239 -2.669 -1.753
C -0.573 -2.624 -0.884
H 2.932 2.509 -0.240
H -4.301 1.496 -2.784
H -3.907 -0.210 -3.094
H 0.104 1.150 -1.090
H -0.579 -3.600 -0.405
N -3.178 -0.059 1.188
H 4.080 1.578 -1.196
C 0.812 -2.214 -1.334
H 3.631 1.172 1.830
C -3.502 0.797 -3.019
C -1.779 0.326 1.012
H 1.729 -0.437 -2.175
N 0.830 0.430 3.775
C -1.043 -0.004 2.312
O -1.102 -1.735 0.097
N -2.044 -0.229 -1.375
C 2.763 0.367 0.015
H -3.248 -1.068 1.251
H 4.748 0.220 0.845
H 3.508 -0.584 1.818
C 1.294 0.292 0.474

Frequencies (harmonic, cm-1): 17, 53, 53, 67, 75, 84, 115, 135, 151, 164, 197, 216, 217, 230, 245, 245, 261, 273, 276, 294, 302, 335, 362, 370, 399, 410, 426, 446, 460, 475, 494, 510, 535, 544, 560, 587, 636, 661, 671, 696, 760, 783, 847, 860, 870, 878, 888, 915, 933, 949, 969, 978, 982, 987, 1003, 1011, 1022, 1030, 1057, 1067, 1082, 1090, 1103, 1106, 1120, 1140, 1146, 1168, 1185, 1190, 1212, 1218, 1227, 1244, 1247, 1268, 1291, 1298, 1314, 1323, 1339, 1350, 1355, 1366, 1369, 1374, 1382, 1391, 1404, 1404, 1407, 1423, 1424, 1427, 1479, 1489, 1490, 1492, 1500, 1506, 1509, 1513, 1516, 1517, 1523, 1641, 1660, 1745, 2993, 2997, 3031, 3034, 3038, 3042, 3050, 3053, 3055, 3067, 3088, 3091, 3094, 3105, 3107, 3107, 3110, 3111, 3119, 3122, 3138, 3146, 3479, 3491, 3579, 3587, 3638
Zero-point energy: 11.312 eV
Entropy at 298.15 K (vibrations below 60 cm^-1 counted as 60): 626.6 J/(mol K)
Rotational constants (GHz): 0.424, 0.272, 0.237

CC(=O)N[C@@H]1[C@@H](B(O)O)NCN1C#Cc1nnsn1, C8H11BN6O3S

30
C8H11BN6O3S
H 1.259 -1.901 2.163
O 3.157 2.623 1.752
H 0.430 -0.418 -1.943
H 3.575 1.820 2.069
N -4.217 -2.286 0.442
H -0.065 2.154 -4.082
O 1.497 3.381 0.324
C -3.107 -2.673 1.051
C 0.508 0.391 -0.005
C 1.585 -1.324 1.302
N 0.325 0.446 -1.441
H -0.257 0.394 -3.919
C -0.200 1.525 -2.064
N 2.151 -0.048 1.671
N -3.217 -3.722 1.942
C -1.850 -2.063 0.827
C 1.905 0.809 0.498
C -0.548 1.361 -3.517
N -4.433 -4.145 2.017
H -0.281 0.995 0.450
O -0.387 2.583 -1.473
N 0.426 -1.004 0.428
H 1.636 0.322 2.462
H 2.313 -1.895 0.728
H -1.624 1.484 -3.620
H 2.618 0.501 -0.278
B 2.173 2.349 0.849
C -0.766 -1.552 0.655
H 0.782 3.142 -0.291
S -5.388 -3.247 1.004

Frequencies (harmonic, cm-1): 14, 22, 27, 48, 61, 72, 87, 90, 121, 157, 176, 186, 193, 275, 289, 302, 323, 345, 425, 444, 461, 473, 503, 532, 548, 574, 580, 613, 622, 633, 643, 683, 688, 738, 813, 846, 864, 865, 875, 905, 988, 998, 1008, 1018, 1052, 1064, 1076, 1106, 1122, 1140, 1156, 1164, 1173, 1212, 1244, 1275, 1288, 1314, 1342, 1373, 1383, 1391, 1404, 1415, 1478, 1480, 1491, 1496, 1527, 1541, 1548, 1720, 2306, 2999, 3050, 3062, 3065, 3137, 3147, 3156, 3489, 3558, 3639, 3851
Zero-point energy: 5.986 eV
Entropy at 298.15 K (vibrations below 60 cm^-1 counted as 60): 591.6 J/(mol K)
Rotational constants (GHz): 0.576, 0.147, 0.127

CC(=O)N[C@@H]1[C@@H](Br)C[C@]1(/N=C\n1ncnn1)B(O)O, C8H12BBrN6O3

31
C8H12BBrN6O3
H 0.062 -2.385 -1.504
C 1.498 -0.794 0.041
N -2.988 -0.890 -0.213
N -2.682 -0.075 -1.214
N -4.293 -1.129 -0.098
H 1.912 0.009 -1.941
N -4.870 -0.454 -1.051
Br 3.031 -2.194 -2.068
C 2.961 1.710 2.488
O -0.112 1.576 -1.528
C 1.973 0.735 1.904
C -2.064 -1.481 0.697
H -0.695 1.203 1.540
H 3.168 0.466 0.275
H 3.863 1.818 1.891
N -0.813 -1.368 0.719
H 2.473 2.679 2.580
O 0.943 0.429 2.489
H -0.321 -0.917 -2.459
C -0.027 -0.602 -0.230
B -0.397 0.945 -0.353
H 3.224 1.374 3.488
C 0.211 -1.310 -1.599
H 1.619 -1.751 0.552
H -2.594 -2.087 1.420
O -0.851 1.663 0.705
C 1.689 -0.940 -1.463
C -3.876 0.180 -1.717
N 2.271 0.248 0.673
H -0.278 2.519 -1.459
H -4.036 0.820 -2.564

Frequencies (harmonic, cm-1): 22, 42, 53, 64, 70, 78, 85, 110, 122, 138, 155, 175, 187, 217, 238, 272, 279, 349, 371, 419, 434, 453, 465, 539, 553, 583, 598, 624, 629, 645, 653, 699, 717, 728, 778, 830, 885, 899, 911, 956, 962, 1005, 1017, 1024, 1031, 1038, 1062, 1065, 1083, 1090, 1131, 1144, 1152, 1185, 1197, 1213, 1241, 1264, 1275, 1283, 1293, 1314, 1375, 1378, 1406, 1414, 1416, 1429, 1480, 1487, 1493, 1497, 1547, 1729, 1730, 3059, 3064, 3081, 3139, 3143, 3151, 3166, 3192, 3297, 3630, 3746, 3851
Zero-point energy: 6.261 eV
Entropy at 298.15 K (vibrations below 60 cm^-1 counted as 60): 598.6 J/(mol K)
Rotational constants (GHz): 0.403, 0.205, 0.158

CC(=O)N[C@@H]1[C@@H](Br)CCC[C@H]1N[C@@H]1CCCCS1, C13H23BrN2OS

41
C13H23BrN2OS
Br -0.474 0.721 -4.637
C 1.204 2.532 -0.592
C 1.678 -1.765 3.032
H 0.524 -2.971 4.377
C -1.042 -0.579 2.386
C -2.082 -0.701 -1.276
H -1.077 1.575 -1.791
C -2.595 -2.106 -1.461
H 1.430 0.408 -0.516
H 1.738 -2.524 2.248
C 0.078 -0.288 1.404
H -1.696 -2.094 3.762
H -1.154 1.039 0.515
H 1.795 2.534 -4.005
H -2.435 -2.656 -0.534
N -0.832 -0.468 -1.755
O -2.729 0.152 -0.686
C -0.249 0.861 -1.779
H -0.853 -2.718 2.359
S 1.675 -0.124 2.274
C 0.449 -1.990 3.902
H -0.425 -1.171 -2.346
H 1.803 2.689 0.305
C -0.848 -1.913 3.101
H 2.432 3.736 -1.902
H 1.381 0.297 -3.069
C 0.596 1.054 -3.027
H -1.091 0.241 3.106
C 2.033 2.722 -1.854
H 0.185 -1.147 0.723
C 1.196 2.445 -3.100
H -3.664 -2.062 -1.647
H 0.383 3.171 -3.173
N -0.161 0.950 0.701
H 2.593 -1.822 3.619
H -2.100 -2.635 -2.272
C 0.607 1.132 -0.526
H 0.388 3.260 -0.563
H 0.436 -1.240 4.696
H -1.987 -0.593 1.833
H 2.891 2.045 -1.832

Frequencies (harmonic, cm-1): 22, 31, 41, 53, 63, 76, 86, 122, 137, 152, 190, 211, 220, 249, 267, 302, 323, 350, 356, 373, 391, 407, 435, 447, 477, 489, 510, 550, 575, 622, 652, 668, 698, 720, 781, 828, 850, 860, 871, 903, 908, 943, 955, 956, 986, 999, 1015, 1046, 1060, 1060, 1086, 1104, 1107, 1117, 1122, 1135, 1158, 1162, 1175, 1190, 1196, 1227, 1244, 1259, 1267, 1275, 1292, 1295, 1306, 1326, 1337, 1343, 1354, 1365, 1376, 1378, 1380, 1391, 1394, 1396, 1408, 1413, 1468, 1475, 1482, 1489, 1490, 1494, 1496, 1499, 1504, 1535, 1550, 1733, 2931, 3008, 3011, 3023, 3024, 3028, 3030, 3033, 3044, 3047, 3052, 3071, 3074, 3078, 3085, 3089, 3100, 3105, 3106, 3128, 3161, 3502, 3631
Zero-point energy: 9.698 eV
Entropy at 298.15 K (vibrations below 60 cm^-1 counted as 60): 601.0 J/(mol K)
Rotational constants (GHz): 0.518, 0.166, 0.138

CC(=O)N[C@@H]1[C@@H](N[C@H]2CCCCS2)CCC[C@@H]1Br, C13H23BrN2OS

41
C13H23BrN2OS
H 1.695 0.094 3.748
H -2.506 -2.859 1.643
N 1.785 0.730 1.290
H -0.564 0.627 -2.632
C 1.618 1.254 -0.044
S -2.255 -1.115 -1.491
H 3.586 1.744 -2.835
H -4.768 -1.711 -0.054
C 2.904 1.227 -0.867
H 2.464 1.597 4.312
H -1.303 1.244 -0.041
Br 3.604 -0.604 -1.006
C 0.241 1.152 -2.119
H 1.349 2.318 0.021
H -1.948 -0.506 2.171
H -3.181 0.061 1.045
H -2.371 -3.425 -0.862
O 3.295 2.295 1.916
H 3.457 0.246 3.780
H 3.684 1.755 -0.331
C -2.474 -0.750 1.244
C 2.571 1.356 2.206
H -4.539 -3.409 0.358
H 1.011 0.182 1.628
C 1.507 1.142 -2.972
H 0.813 -0.526 -0.906
H -3.682 -2.929 -1.928
H 1.772 0.109 -3.206
C 2.526 0.780 3.599
C -1.443 -0.777 0.127
C 2.670 1.809 -2.250
H -0.739 -1.596 0.300
H 2.451 2.873 -2.109
N -0.691 0.451 0.112
H 1.322 1.647 -3.920
H -3.897 -1.992 2.262
C -3.114 -2.645 -1.044
C -3.225 -2.068 1.406
C -4.014 -2.470 0.167
C 0.483 0.506 -0.756
H -0.091 2.184 -1.960

Frequencies (harmonic, cm-1): 19, 35, 39, 47, 55, 74, 92, 111, 133, 170, 179, 198, 221, 230, 262, 309, 325, 349, 363, 370, 407, 424, 462, 472, 484, 509, 528, 565, 578, 626, 645, 678, 695, 698, 744, 829, 851, 854, 869, 892, 900, 917, 955, 969, 983, 997, 1014, 1044, 1059, 1064, 1075, 1080, 1097, 1105, 1119, 1125, 1148, 1165, 1180, 1196, 1219, 1239, 1241, 1258, 1267, 1285, 1287, 1294, 1312, 1321, 1334, 1336, 1360, 1368, 1378, 1381, 1386, 1390, 1396, 1399, 1406, 1423, 1471, 1479, 1480, 1481, 1488, 1491, 1494, 1498, 1501, 1506, 1536, 1740, 2975, 3005, 3018, 3018, 3020, 3025, 3032, 3036, 3046, 3051, 3056, 3072, 3077, 3084, 3092, 3099, 3101, 3106, 3136, 3153, 3158, 3515, 3612
Zero-point energy: 9.703 eV
Entropy at 298.15 K (vibrations below 60 cm^-1 counted as 60): 601.5 J/(mol K)
Rotational constants (GHz): 0.427, 0.176, 0.149

CC(=O)N[C@@H]1[C@H](Br)CCC[C@@H]1N[C@@H]1CCCCS1, C13H23BrN2OS

41
C13H23BrN2OS
C 1.485 1.411 -0.285
H 0.409 -0.661 2.259
H -2.832 -3.639 0.022
H 0.595 -1.061 -0.832
C -3.602 -2.317 1.552
H 2.226 -1.623 0.811
H -1.684 -1.631 -0.988
H -4.451 -0.399 1.078
N 0.890 1.911 -1.497
C -3.694 -1.072 0.675
H 1.330 0.829 2.402
H -0.170 2.789 -3.635
C 1.118 -0.017 1.740
H -4.580 -2.801 1.593
O 2.337 3.630 -1.703
C 2.418 -0.759 1.452
C -2.577 -3.314 1.034
C 3.416 0.174 0.778
S -0.907 -2.620 1.019
H 0.684 4.350 -3.600
C 0.471 0.536 0.465
H 3.526 1.536 -0.907
H -4.035 -1.364 -0.324
H 0.224 1.300 -1.941
H 1.475 2.930 -4.276
H -0.340 1.207 0.753
H -3.334 -2.032 2.571
H 4.359 -0.329 0.569
H 2.840 -1.147 2.379
C -2.373 -0.317 0.545
H 3.637 1.009 1.452
H -2.514 0.563 -0.089
N -0.109 -0.438 -0.458
H -2.052 0.029 1.530
C 1.415 2.971 -2.159
C 0.794 3.275 -3.499
Br 2.855 -0.583 -1.928
H -2.529 -4.200 1.665
H 1.699 2.273 0.354
C -1.286 -1.180 -0.074
C 2.864 0.778 -0.501

Frequencies (harmonic, cm-1): 20, 37, 48, 62, 64, 83, 101, 105, 133, 164, 182, 201, 219, 240, 291, 308, 323, 343, 361, 391, 412, 429, 459, 494, 503, 542, 564, 583, 618, 628, 665, 686, 698, 730, 756, 822, 832, 849, 868, 873, 900, 923, 933, 969, 972, 992, 997, 1016, 1038, 1060, 1066, 1087, 1096, 1101, 1104, 1118, 1144, 1180, 1186, 1194, 1203, 1235, 1250, 1259, 1265, 1279, 1290, 1299, 1316, 1334, 1335, 1352, 1363, 1368, 1374, 1380, 1382, 1394, 1396, 1400, 1408, 1415, 1470, 1478, 1480, 1481, 1488, 1492, 1495, 1499, 1503, 1532, 1538, 1734, 3015, 3015, 3016, 3020, 3024, 3030, 3032, 3032, 3042, 3056, 3063, 3075, 3077, 3086, 3091, 3100, 3102, 3107, 3134, 3135, 3157, 3525, 3608
Zero-point energy: 9.720 eV
Entropy at 298.15 K (vibrations below 60 cm^-1 counted as 60): 595.8 J/(mol K)
Rotational constants (GHz): 0.465, 0.184, 0.161